**Conformers, calculated (isolated molecules, atoms numbered as in the SMILES, hydrogens last, machine-learned potential, ±0.1 kcal/mol)**

**Cc1ccc(C2CC2)[nH]1**

conformer: shape | ΔE (kcal/mol)
- 1: C4-C5-C6-C7 103° | 0.00
- 2: C4-C5-C6-C7 -145° | 0.94
- 3: C4-C5-C6-C7 35° | 1.07

**Clc1ccc(Cc2ccccc2)[nH]1**

- 1: C4-C5-C6-C7 137°; C5-C6-C7-C8 -56° | 0.00
- 2: C4-C5-C6-C7 138°; C5-C6-C7-C8 -67° | 0.00
- 3: C4-C5-C6-C7 -3°; C5-C6-C7-C8 -89° | 0.96

**N#Cc1ccc(C(=O)O)[nH]1**

- 1: C5-C6-C7-O8 180°; C6-C7-O9-H13 -180° | 0.00
- 2: C5-C6-C7-O8 0°; C6-C7-O9-H13 -180° | 1.10
- 3: C5-C6-C7-O8 180°; C6-C7-O9-H13 0° | 5.01